A molecule relaxed and distorted: calculated positions (bohr); atoms in the order of the SMILES, hydrogens last

CO[C@](O)(CF)CC(C)=O

Relaxed:
Positions:
C1 3.673 1.314 2.459
O2 1.644 -0.028 1.331
C3 -0.156 1.481 0.079
O4 0.901 2.894 -1.880
C5 -1.337 3.448 1.809
F6 -2.239 2.314 3.980
C7 -2.110 -0.414 -0.871
C8 -0.834 -2.327 -2.578
C9 -1.019 -5.057 -1.863
O10 0.322 -1.619 -4.435
H11 4.489 2.664 1.137
H12 5.083 -0.091 2.959
H13 3.061 2.285 4.172
H14 1.120 1.755 -3.297
H15 -2.902 4.366 0.843
H16 0.066 4.860 2.332
H17 -3.008 -1.320 0.741
H18 -3.534 0.593 -1.969
H19 -0.099 -6.233 -3.268
H20 -0.123 -5.300 -0.023
H21 -2.999 -5.594 -1.654

0.3321 hartree higher:
Positions:
C1 3.195 1.468 2.590
O2 1.383 0.119 1.163
C3 0.189 1.534 -0.270
O4 0.970 2.925 -1.822
C5 -1.297 3.579 1.584
F6 -2.478 2.087 3.459
C7 -2.098 -0.184 -0.811
C8 -0.632 -2.003 -2.801
C9 -1.012 -5.172 -1.760
O10 0.528 -1.623 -4.485
H11 4.633 2.391 1.422
H12 4.968 0.106 2.502
H13 3.449 2.138 3.996
H14 1.141 1.976 -3.123
H15 -2.933 4.697 0.696
H16 -0.085 5.215 2.156
H17 -2.874 -1.330 0.574
H18 -3.374 0.872 -2.082
H19 -0.132 -6.132 -3.452
H20 -0.121 -5.577 0.021
H21 -3.072 -5.648 -1.659